**Conformers of CN(C)c1cnc(S(C)(=O)=O)cn1, computed (isolated molecules, atoms numbered as in the SMILES, hydrogens last, from a machine-learned potential, ±0.1 kcal/mol)**

conformer: shape | relative energy (kcal/mol)
- 1: C1-N2-C4-C5 170°; N6-C7-S8-C9 57° | 0.00
- 2: C1-N2-C4-C5 170°; N6-C7-S8-C9 -55° | 0.00
- 3: C1-N2-C4-C5 -171°; N6-C7-S8-C9 -55° | 0.02